# Enthalpies of isomers, computed (isolated molecules, 298.15 K, ±1.1 kJ/mol)

## C10H10OS

isomer: relative enthalpy (kJ/mol)
C#CC/C=C(/O)Cc1cccs1: 13
C#CC/C=C(\O)Cc1cccs1: 0

## C7H11N5O6S2

NS(=O)(=O)COC1(S(=O)(=O)C/C=N/c2nnno2)CC1: 0
NS(=O)(=O)COC1(S(=O)(=O)C/C=N\c2nnno2)CC1: 12